Conformers (calculated, isolated molecules, atoms numbered as in the SMILES, hydrogens last, ±0.1 kcal/mol)

CN([C@H]1CC[C@H]1C(N)=O)[C@@H]1C[C@H]2CO[C@@H]3CCN[C@@H]3[C@@H]2O1:

conformer,shape,energy above the lowest (kcal/mol)
1,C1-N2-C3-C4 -175°; C5-C6-C7-N8 93°; C6-C7-N8-H31 176°; C1-N2-C10-C11 60°; C11 on C12 equatorial; C16 on C15 equatorial; N18 on C19 axial; O21 on C20 equatorial; hydrogen bond N8-H···N2 2.00 Å,0.00
2,C1-N2-C3-C4 60°; C5-C6-C7-N8 81°; C6-C7-N8-H31 30°; C1-N2-C10-C11 -70°; hydrogen bond N8-H···N2 2.03 Å; hydrogen bond N18-H···O9 2.11 Å,1.05
3,C1-N2-C3-C4 -27°; C5-C6-C7-N8 170°; C6-C7-N8-H31 -29°; C1-N2-C10-C11 -170°; C11 on C12 equatorial; C16 on C15 equatorial; N18 on C19 axial; O21 on C20 equatorial,1.59
4,C1-N2-C3-C4 178°; C5-C6-C7-N8 -158°; C6-C7-N8-H31 175°; C1-N2-C10-C11 59°; C11 on C12 equatorial; C16 on C15 equatorial; N18 on C19 axial; O21 on C20 equatorial,2.22
5,C1-N2-C3-C4 40°; C5-C6-C7-N8 -161°; C6-C7-N8-H31 -12°; C1-N2-C10-C11 -78°; hydrogen bond N8-H···N18 2.05 Å,2.94

CN([C@H]1CC[C@H]1C(N)=O)[C@@H]1C[C@@H]2CO[C@@H]3CCN[C@@H]3[C@H]2O1:

conformer,shape,energy above the lowest (kcal/mol)
1,C1-N2-C3-C4 -55°; C5-C6-C7-N8 -170°; C6-C7-N8-H31 -169°; C1-N2-C10-C11 55°; hydrogen bond N8-H···O21 2.03 Å,0.00
2,C1-N2-C3-C4 -176°; C5-C6-C7-N8 93°; C6-C7-N8-H31 18°; C1-N2-C10-C11 68°; hydrogen bond N8-H···N2 1.99 Å,0.33
3,C1-N2-C3-C4 -54°; C5-C6-C7-N8 -174°; C6-C7-N8-H31 -169°; C1-N2-C10-C11 55°; hydrogen bond N8-H···O21 2.02 Å,0.87
4,C1-N2-C3-C4 49°; C5-C6-C7-N8 -146°; C6-C7-N8-H31 -11°; C1-N2-C10-C11 -63°,1.04